Relaxed molecules, computed positions (Å). Atoms in the order of the SMILES, hydrogens last

28
C11H12F3NO
C -4.014 -1.983 -2.102
O -3.055 -1.520 -1.178
C -2.834 -0.135 -1.303
C -1.821 0.292 -0.279
N -1.813 -0.336 1.039
C -0.704 -0.606 0.103
C 0.627 -0.063 0.465
C 0.759 0.908 1.459
C 2.006 1.426 1.771
C 3.135 0.975 1.091
C 4.467 1.580 1.411
F 5.484 0.815 0.999
F 4.624 1.776 2.726
F 4.622 2.778 0.826
C 3.018 0.006 0.105
C 1.765 -0.510 -0.203
H -3.678 -1.823 -3.131
H -4.972 -1.475 -1.961
H -4.144 -3.047 -1.927
H -3.774 0.408 -1.144
H -2.472 0.107 -2.309
H -1.628 1.358 -0.259
H -2.443 -1.132 1.012
H -0.704 -1.577 -0.378
H -0.123 1.229 1.996
H 2.107 2.171 2.547
H 3.897 -0.349 -0.412
H 1.673 -1.273 -0.965

Bonds of each atom but hydrogen, with their lengths:
C1: O2 1.410, H17 1.094, H18 1.093, H19 1.086
O2: C1 1.410, C3 1.408
C3: O2 1.408, C4 1.502, H20 1.097, H21 1.096
C4: C3 1.502, N5 1.460, C6 1.483, H22 1.084
N5: C4 1.460, C6 1.476, H23 1.016
C6: C4 1.483, N5 1.476, C7 1.482, H24 1.084
C7: C6 1.482, C8 1.396, C16 1.393
C8: C7 1.396, C9 1.386, H25 1.081
C9: C8 1.386, C10 1.393, H26 1.080
C10: C9 1.393, C11 1.498, C15 1.387
C11: C10 1.498, F12 1.338, F13 1.339, F14 1.342
F12: C11 1.338
F13: C11 1.339
F14: C11 1.342
C15: C10 1.387, C16 1.390, H27 1.080
C16: C7 1.393, C15 1.390, H28 1.082

Aromatic bonds: C7:C8, C7:C16, C8:C9, C9:C10, C10:C15, C15:C16

SMILES: COC[C@H]1N[C@@H]1c1ccc(C(F)(F)F)cc1


12
C4H5NO2
N -0.368 -1.226 1.747
C -0.754 -0.626 0.592
O -1.921 -0.451 0.305
C 0.383 -0.234 -0.338
C -0.015 0.924 -1.208
C 0.782 1.941 -1.428
O 1.496 2.840 -1.623
H 0.595 -1.401 1.957
H -1.078 -1.594 2.353
H 1.283 -0.007 0.231
H 0.601 -1.119 -0.944
H -1.002 0.953 -1.644

Bonds of each atom but hydrogen, with their lengths:
N1: C2 1.358, H8 1.001, H9 1.003
C2: N1 1.358, O3 1.214, C4 1.520
O3: C2 1.214
C4: C2 1.520, C5 1.502, H10 1.089, H11 1.095
C5: C4 1.502, C6 1.311, H12 1.079
C6: C5 1.311, O7 1.164
O7: C6 1.164

Double bonds: C2=O3, C5=C6, C6=O7

SMILES: NC(=O)CC=C=O


15
C4H9NS
C 1.922 -0.943 0.533
C 0.462 -0.539 0.677
C 0.086 0.563 -0.314
C -1.357 0.969 -0.165
N -2.179 0.487 -1.111
S -1.897 1.888 1.089
H 2.579 -0.093 0.714
H 2.184 -1.726 1.243
H 2.129 -1.318 -0.470
H 0.264 -0.175 1.684
H -0.184 -1.404 0.517
H 0.279 0.222 -1.334
H 0.705 1.439 -0.130
H -1.832 -0.061 -1.876
H -3.161 0.692 -1.053

Bonds of each atom but hydrogen, with their lengths:
C1: C2 1.522, H7 1.089, H8 1.089, H9 1.091
C2: C1 1.522, C3 1.529, H10 1.089, H11 1.091
C3: C2 1.529, C4 1.506, H12 1.093, H13 1.088
C4: C3 1.506, N5 1.343, S6 1.646
N5: C4 1.343, H14 1.003, H15 1.005
S6: C4 1.646

Double bond: C4=S6

SMILES: CCCC(N)=S